Computed conformers (gas phase, atoms numbered as in the SMILES, hydrogens last, machine-learned potential, ±0.4 kJ/mol)

**C#CC[C@@H](/C=C/OC(C)=O)OC=C**

conformer: shape | energy above the lowest (kJ/mol)
- 1: C2-C3-C4-C5 61°; C3-C4-C5-C6 114°; C5-C6-O7-C8 -179°; C6-O7-C8-C9 -179°; C3-C4-O11-C12 156° | 0.0
- 2: C2-C3-C4-C5 67°; C3-C4-C5-C6 121°; C5-C6-O7-C8 177°; C6-O7-C8-C9 178°; C3-C4-O11-C12 80° | 0.4
- 3: C2-C3-C4-C5 64°; C3-C4-C5-C6 -121°; C5-C6-O7-C8 174°; C6-O7-C8-C9 178°; C3-C4-O11-C12 169° | 1.7
- 4: C2-C3-C4-C5 74°; C3-C4-C5-C6 -4°; C5-C6-O7-C8 -176°; C6-O7-C8-C9 -180°; C3-C4-O11-C12 79° | 3.6

**C#CC[C@@H](/C=C/P(C)C)OC=C**

- 1: C2-C3-C4-C5 62°; C3-C4-C5-C6 113°; C5-C6-P7-C8 -130°; C3-C4-O10-C11 157°; C4-O10-C11-C12 6° | 0.0
- 2: C2-C3-C4-C5 69°; C3-C4-C5-C6 124°; C5-C6-P7-C8 -130°; C3-C4-O10-C11 80°; C4-O10-C11-C12 0° | 1.5
- 3: C2-C3-C4-C5 171°; C3-C4-C5-C6 111°; C5-C6-P7-C8 -130°; C3-C4-O10-C11 157°; C4-O10-C11-C12 8° | 2.1
- 4: C2-C3-C4-C5 176°; C3-C4-C5-C6 -119°; C5-C6-P7-C8 -130°; C3-C4-O10-C11 166°; C4-O10-C11-C12 169° | 8.3
- 5: C2-C3-C4-C5 -57°; C3-C4-C5-C6 -113°; C5-C6-P7-C8 175°; C3-C4-O10-C11 162°; C4-O10-C11-C12 1° | 11.0

**C#CC[C@@H](/C=C/[S@](C)=O)OC=C**

- 1: C2-C3-C4-C5 61°; C3-C4-C5-C6 114°; C5-C6-S7-C8 118°; C3-C4-O10-C11 156°; C4-O10-C11-C12 8° | 0.0
- 2: C2-C3-C4-C5 69°; C3-C4-C5-C6 125°; C5-C6-S7-C8 118°; C3-C4-O10-C11 80°; C4-O10-C11-C12 0° | 0.3
- 3: C2-C3-C4-C5 -58°; C3-C4-C5-C6 120°; C5-C6-S7-C8 115°; C3-C4-O10-C11 78°; C4-O10-C11-C12 2° | 3.4
- 4: C2-C3-C4-C5 68°; C3-C4-C5-C6 121°; C5-C6-S7-C8 -124°; C3-C4-O10-C11 80°; C4-O10-C11-C12 0° | 8.1

**C#CC[C@@H](/C=C\[S@@](C)=O)OC=C**

- 1: C2-C3-C4-C5 -54°; C3-C4-C5-C6 -108°; C5-C6-S7-C8 -123°; C3-C4-O10-C11 161°; C4-O10-C11-C12 -6° | 0.0
- 2: C2-C3-C4-C5 67°; C3-C4-C5-C6 -115°; C5-C6-S7-C8 117°; C3-C4-O10-C11 169°; C4-O10-C11-C12 174° | 2.9
- 3: C2-C3-C4-C5 176°; C3-C4-C5-C6 -102°; C5-C6-S7-C8 116°; C3-C4-O10-C11 163°; C4-O10-C11-C12 1° | 5.3
- 4: C2-C3-C4-C5 61°; C3-C4-C5-C6 79°; C5-C6-S7-C8 105°; C3-C4-O10-C11 160°; C4-O10-C11-C12 7° | 5.8

**C#CC[C@@H](/C=C\[S@](C)=O)OC=C**

- 1: C2-C3-C4-C5 -48°; C3-C4-C5-C6 -83°; C5-C6-S7-C8 118°; C3-C4-O10-C11 79°; C4-O10-C11-C12 2° | 0.0
- 2: C2-C3-C4-C5 64°; C3-C4-C5-C6 -123°; C5-C6-S7-C8 103°; C3-C4-O10-C11 163°; C4-O10-C11-C12 167° | 1.3
- 3: C2-C3-C4-C5 -178°; C3-C4-C5-C6 -86°; C5-C6-S7-C8 123°; C3-C4-O10-C11 165°; C4-O10-C11-C12 1° | 2.1
- 4: C2-C3-C4-C5 -50°; C3-C4-C5-C6 -85°; C5-C6-S7-C8 122°; C3-C4-O10-C11 76°; C4-O10-C11-C12 -159° | 4.9
- 5: C2-C3-C4-C5 61°; C3-C4-C5-C6 107°; C5-C6-S7-C8 -83°; C3-C4-O10-C11 155°; C4-O10-C11-C12 6° | 7.2

**C#CC[C@@H](/C=C/c1ccc(N)cc1)OC=C**

- 1: C2-C3-C4-C5 66°; C3-C4-C5-C6 -106°; C5-C6-C7-C8 -5°; C9-C10-N11-H25 27°; C3-C4-O14-C15 163° | 0.0
- 2: C2-C3-C4-C5 170°; C3-C4-C5-C6 112°; C5-C6-C7-C8 10°; C9-C10-N11-H25 -27°; C3-C4-O14-C15 157° | 3.0
- 3: C2-C3-C4-C5 65°; C3-C4-C5-C6 -118°; C5-C6-C7-C8 -6°; C9-C10-N11-H25 -27°; C3-C4-O14-C15 171° | 3.1
- 4: C2-C3-C4-C5 -61°; C3-C4-C5-C6 111°; C5-C6-C7-C8 11°; C9-C10-N11-H25 -27°; C3-C4-O14-C15 157° | 6.2
- 5: C2-C3-C4-C5 -57°; C3-C4-C5-C6 127°; C5-C6-C7-C8 -166°; C9-C10-N11-H25 -156°; C3-C4-O14-C15 79° | 8.6